**Bonds broken and formed (calculated, gas phase, 298.15 K, bond dissociation enthalpies in kJ/mol, ±2 kJ/mol)**

CC(=O)CCC(=O)OOC(C)=O + methane, C -> 2-butanone, CCC(C)=O + CC(=O)OOC(C)=O: ΔH 15.1 kJ/mol
  broken: C-C in CC(=O)CCC(=O)OOC(C)=O 346.2, C-H in methane, C 438.0
  formed: C-C in 2-butanone, CCC(C)=O 353.8, C-H in CC(=O)OOC(C)=O 415.3